Bonds broken and formed (calculated, gas phase, 298.15 K, bond dissociation enthalpies in kJ/mol, from a machine-learned potential, ±3 kJ/mol)

CC(=O)Nc1cccc2cnnnc12 + chlorine, ClCl -> hydrogen chloride, Cl + O=C(CCl)Nc1cccc2cnnnc12; broken H-C in CC(=O)Nc1cccc2cnnnc12 409, Cl-Cl in chlorine, ClCl 242; formed H-Cl in hydrogen chloride, Cl 431, C-Cl in O=C(CCl)Nc1cccc2cnnnc12 327; ΔH 651 - 758 = -107 kJ/mol